# Computed isomers of C13H15NO2 (gas phase, 298.15 K, from a machine-learned potential, ±1.1 kJ/mol)

isomer	relative enthalpy (kJ/mol)
O=C(/C=C(/O)c1ccncc1)CC1CCC1	56.4
O=C(/C=C(\O)c1ccncc1)CC1CCC1	0.0